**Calculated reaction thermochemistry (isolated molecules, 298.15 K, ±0.7 kcal/mol)**

reaction	type	heat of reaction (kcal/mol)	ΔG (kcal/mol)
CC(C)(C)CC(=O)C=CCCN + Cl -> CC(C)(C)CC(=O)C(Cl)CCCN	addition of hydrogen chloride to the C=C bond	-11.4	-0.2
CC(C)(C)CC(=O)C=CCCN + BrBr -> CC(C)(C)CC(=O)C(Br)C(Br)CCN	addition of bromine to the C=C bond	-25.6	-13.2
CC(C)(C)CC(=O)C=CCCN + ClCl -> CC(C)(CCl)CC(=O)C=CCCN + Cl	chlorination of a saturated carbon	-29.6	-28.7
CC(C)(C)CC(=O)C=CCCN + O -> CC(C)(C)CC(=O)C(O)CCCN	addition of water to the C=C bond	-10.3	1.8
C=CCC(N)(C#N)Cc1ccc(C)cc1 + BrBr -> Cc1ccc(CC(N)(C#N)CC(Br)CBr)cc1	addition of bromine to the C=C bond	-26.3	-14.0
C=CCC(N)(C#N)Cc1ccc(C)cc1 + Br -> Cc1ccc(CC(N)(C#N)CCCBr)cc1	addition of hydrogen bromide to the C=C bond	-16.5	-5.2
C=CCC(N)(C#N)Cc1ccc(C)cc1 + O[N+](=O)[O-] -> C=CCC(N)(C#N)Cc1ccc(C)cc1[N+](=O)[O-] + O	nitration of the aromatic ring with nitric acid	-26.9	-24.7
C=CCC(N)(C#N)Cc1ccc(C)cc1 + ClCl -> C=CCC(N)(C#N)C(Cl)c1ccc(C)cc1 + Cl	chlorination of a saturated carbon	-28.4	-27.4
O=C=CC=CCF + C=CC=C -> O=C=CC1CC=CCC1CF	Diels-Alder reaction with 1,3-butadiene	-37.0	-21.9
O=C=CC=CCF + O -> O=C=CCC(O)CF	addition of water to the C=C bond	-8.1	3.4
O=C=CC=CCF + C -> C=C=O + CC=CCF	exchange of groups with methane	4.2	2.9
O=C=CC=CCF + C -> C=CC=C=O + CCF	exchange of groups with methane	3.1	1.5